Distorted molecules, calculated positions (Å) and forces (kcal/mol/Å, ±0.2). Atoms in the order of the SMILES, hydrogens last

Br[C@H](Cc1ccccc1)Cc1ccncc1

Energy above the relaxed shape: 28.9 kcal/mol

atom x y z Fx Fy Fz
Br1 -0.705 3.490 -1.650 2.1 -55.4 28.9
C2 -0.640 1.229 -0.479 1.6 2.4 7.2
C3 -1.744 1.191 0.573 -0.2 22.9 -8.7
C4 -1.900 -0.194 1.145 2.0 -4.1 -3.8
C5 -2.492 -1.202 0.380 0.3 0.6 -0.6
C6 -2.609 -2.494 0.877 -0.1 -0.1 -0.2
C7 -2.135 -2.797 2.150 -0.5 -0.7 -0.5
C8 -1.549 -1.801 2.921 0.2 1.2 0.0
C9 -1.431 -0.509 2.418 1.0 0.9 0.8
C10 0.747 0.991 0.102 -0.4 21.9 -11.4
C11 1.813 0.829 -0.941 1.5 -1.1 -1.6
C12 1.961 -0.377 -1.621 -0.2 -0.1 0.2
C13 2.944 -0.492 -2.595 0.3 -0.4 -0.4
N14 3.777 0.497 -2.930 -0.5 -0.2 0.3
C15 3.629 1.650 -2.275 -0.1 0.3 0.3
C16 2.676 1.862 -1.285 -0.6 0.3 0.4
H17 -0.847 0.515 -1.273 -1.0 13.8 -12.7
H18 -1.508 1.906 1.361 -0.8 -0.9 0.4
H19 -2.678 1.512 0.110 -0.1 -0.3 0.6
H20 -2.869 -0.969 -0.607 -0.1 -0.1 0.0
H21 -3.071 -3.262 0.272 0.0 0.2 0.3
H22 -2.227 -3.802 2.538 0.1 0.3 -0.1
H23 -1.181 -2.028 3.911 -0.2 0.1 0.1
H24 -0.975 0.265 3.023 0.1 -0.2 0.0
H25 0.690 0.078 0.700 -4.4 -0.6 -0.3
H26 0.992 1.813 0.777 0.6 -1.2 0.8
H27 1.325 -1.224 -1.391 0.2 0.0 -0.1
H28 3.076 -1.425 -3.129 -0.2 0.3 0.2
H29 4.307 2.446 -2.555 -0.2 -0.3 0.1
H30 2.606 2.824 -0.797 -0.3 0.6 0.0

CC(C)CC(=O)N(C)CBr

Energy above the relaxed shape: 6.4 kcal/mol

atom x y z Fx Fy Fz
C1 -0.458 -0.357 -2.993 28.0 -29.8 28.2
C2 0.258 0.315 -1.797 8.6 -19.2 -21.8
C3 1.762 0.078 -1.943 11.5 29.7 20.9
C4 -0.265 -0.240 -0.481 -3.4 -11.3 6.5
C5 0.139 0.593 0.726 5.9 -6.2 4.9
O6 0.712 1.659 0.659 -2.6 -1.2 -7.5
N7 -0.161 0.052 1.986 12.1 8.0 -44.2
C8 0.036 0.898 3.094 22.7 16.0 47.7
C9 -1.034 -0.989 2.117 -17.1 -24.3 47.6
Br10 -2.956 -0.449 2.118 -7.5 3.5 0.0
H11 -0.082 -0.002 -3.936 2.1 5.6 -7.7
H12 -0.255 -1.464 -2.941 -6.3 21.7 -3.6
H13 -1.501 -0.204 -2.912 -26.4 2.9 -3.7
H14 0.095 1.374 -1.869 -5.4 12.8 6.0
H15 2.006 -0.975 -1.900 1.5 -5.9 -3.7
H16 2.315 0.601 -1.120 -10.5 -12.3 -12.9
H17 2.142 0.537 -2.866 -4.0 -8.8 2.1
H18 -1.371 -0.284 -0.449 8.8 0.1 -5.1
H19 0.089 -1.300 -0.355 -5.7 20.9 -2.1
H20 0.227 0.267 3.991 2.2 9.4 -13.0
H21 -0.843 1.493 3.348 -1.1 3.1 -6.7
H22 0.903 1.566 2.900 -17.4 -12.5 5.4
H23 -0.926 -1.477 3.114 -1.6 9.5 -19.2
H24 -1.013 -1.722 1.359 5.7 -11.6 -18.2

CC#CCSC(=O)Cc1ccc([N+](=O)[O-])cc1

Energy above the relaxed shape: 263.8 kcal/mol

atom x y z Fx Fy Fz
C1 4.591 -2.754 -3.279 190.0 -72.6 46.8
C2 4.163 -2.107 -2.125 113.5 -187.1 -215.0
C3 3.712 -1.369 -1.439 -183.0 165.9 273.9
C4 2.868 -1.031 -0.219 60.3 64.0 -71.3
S5 1.996 0.374 -0.798 -71.0 54.5 -13.6
C6 1.091 0.939 0.894 -50.5 194.5 -376.9
O7 1.401 0.466 1.794 82.2 -162.2 330.8
C8 0.257 2.293 0.554 -90.2 -274.3 302.1
C9 -1.227 1.470 0.669 37.0 91.7 -124.9
C10 -2.103 1.473 -0.485 -48.3 -95.8 141.0
C11 -3.415 0.686 -0.055 81.3 68.3 -171.0
C12 -3.650 0.360 1.204 -114.1 -8.0 -78.7
N13 -5.053 -0.113 1.438 -4.7 -29.7 -236.1
O14 -5.358 -0.497 2.445 -47.0 -36.3 162.6
O15 -5.868 -0.492 0.245 74.1 49.2 95.0
C16 -2.845 0.722 2.170 -136.3 -68.9 103.5
C17 -1.702 1.137 1.869 173.4 69.4 117.4
H18 4.258 -2.616 -4.175 -74.0 34.2 -111.2
H19 5.779 -2.410 -3.503 -62.2 -13.4 17.7
H20 4.832 -3.867 -3.271 -18.2 26.4 17.7
H21 2.168 -1.558 0.326 -11.5 -54.4 17.6
H22 3.542 -0.415 0.282 30.6 -7.3 56.7
H23 0.348 2.791 1.388 11.3 85.5 81.1
H24 0.297 2.462 -0.281 36.6 100.1 -354.1
H25 -1.864 1.612 -1.495 6.0 10.8 -24.7
H26 -3.995 0.518 -1.018 0.5 -3.5 50.1
H27 -3.309 0.530 3.125 19.8 6.8 17.0
H28 -1.121 1.379 2.860 -6.0 -7.5 -53.5

O=C(/C=C(/O)Cc1ccccc1)C[N+](=O)[O-]

Energy above the relaxed shape: 11.2 kcal/mol

atom x y z Fx Fy Fz
O1 2.285 1.832 -0.466 -6.9 68.3 -193.5
C2 2.321 1.458 0.591 4.7 -89.0 232.7
C3 1.590 0.302 1.216 -1.1 12.9 -26.8
C4 0.620 -0.339 0.523 5.2 2.9 5.8
O5 0.027 -1.381 1.120 -3.7 -4.3 0.2
C6 0.166 0.016 -0.873 1.4 0.2 -1.5
C7 -1.171 -0.580 -1.225 0.1 0.8 -0.3
C8 -1.258 -1.840 -1.817 -0.4 -0.8 -0.4
C9 -2.497 -2.409 -2.102 0.3 1.1 0.6
C10 -3.663 -1.718 -1.796 -0.3 -0.2 -0.2
C11 -3.588 -0.459 -1.207 1.1 -0.3 0.1
C12 -2.350 0.103 -0.920 -0.6 -0.4 -0.3
C13 3.279 2.184 1.616 -0.3 5.8 -10.6
N14 3.044 1.899 3.052 -3.5 -2.3 -7.1
O15 2.145 2.518 3.602 0.3 0.4 0.3
O16 3.733 1.036 3.578 0.4 0.1 0.4
H17 1.803 -0.050 2.216 3.4 4.1 -1.7
H18 -0.689 -1.704 0.557 0.3 -0.2 1.0
H19 0.935 -0.325 -1.569 -1.1 -0.7 -0.3
H20 0.155 1.099 -0.966 -1.7 -0.4 -0.4
H21 -0.350 -2.376 -2.065 0.0 0.1 0.0
H22 -2.547 -3.384 -2.563 -0.1 -0.4 -0.2
H23 -4.627 -2.156 -2.017 0.4 0.2 0.0
H24 -4.492 0.082 -0.971 -0.3 0.3 0.1
H25 -2.292 1.081 -0.460 -0.1 0.1 0.1
H26 4.301 1.898 1.392 0.7 -0.1 0.2
H27 3.122 3.246 1.466 1.9 1.8 1.9